Bond dissociation enthalpies of CC(=O)c1ccc(C#N)nn1, computed (isolated molecules, 298.15 K, from a machine-learned potential, ±2 kJ/mol):

bond  radicals formed                bond dissociation enthalpy (kJ/mol)
C-C   [CH3] + N#Cc1ccc([C]=O)nn1     379.6
C-H   [CH2]C(=O)c1ccc(C#N)nn1 + [H]  399.2
C-C   C[C]=O + N#Cc1cc[c]nn1         399.9
C-H   CC(=O)c1c[c]c(C#N)nn1 + [H]    473.1
C-H   CC(=O)c1[c]cc(C#N)nn1 + [H]    479.6
C-C   CC(=O)c1cc[c]nn1 + [C]#N       524.3